Conformers of C=C/C=C\N[C@@H](C=C)OC, computed (isolated molecules, atoms numbered as in the SMILES, hydrogens last, machine-learned potential, ±0.004 eV):

conformer,shape,relative energy (eV)
1,C1-C2-C3-C4 -179°; C3-C4-N5-C6 -154°; C4-N5-C6-C7 -66°; N5-C6-C7-C8 128°; N5-C6-O9-C10 60°,0.000
2,C1-C2-C3-C4 179°; C3-C4-N5-C6 -153°; C4-N5-C6-C7 91°; N5-C6-C7-C8 -16°; N5-C6-O9-C10 66°,0.006
3,C1-C2-C3-C4 179°; C3-C4-N5-C6 155°; C4-N5-C6-C7 170°; N5-C6-C7-C8 108°; N5-C6-O9-C10 159°,0.021
4,C1-C2-C3-C4 -178°; C3-C4-N5-C6 -150°; C4-N5-C6-C7 94°; N5-C6-C7-C8 121°; N5-C6-O9-C10 67°,0.023
5,C1-C2-C3-C4 30°; C3-C4-N5-C6 153°; C4-N5-C6-C7 177°; N5-C6-C7-C8 -17°; N5-C6-O9-C10 -57°,0.046